Enthalpies of homolysis, computed (gas phase, 298.15 K, machine-learned potential, ±0.03 eV)

CC(C)N(c1ccccc1)S(=O)(=O)C1CCC(CNCCO)C1

bond,radicals formed,enthalpy of homolysis (eV)
N-S,CC(C)[N]c1ccccc1 + O=[S](=O)C1CCC(CNCCO)C1,2.567
C-S,CC(C)N(c1ccccc1)[S](=O)=O + OCCNCC1C[CH]CC1,3.143
C-N,C[CH]C + O=S(=O)([N]c1ccccc1)C1CCC(CNCCO)C1,3.341
C-C,CC(C)N(c1ccccc1)S(=O)(=O)C1C[CH]CC1 + [CH2]NCCO,3.471
C-C,[CH2]NCC1CCC(S(=O)(=O)N(c2ccccc2)C(C)C)C1 + [CH2]O,3.522
C-N,[CH2]C1CCC(S(=O)(=O)N(c2ccccc2)C(C)C)C1 + [NH]CCO,3.591
C-C,[CH3] + C[CH]N(c1ccccc1)S(=O)(=O)C1CCC(CNCCO)C1,3.625
C-N,CC(C)N(c1ccccc1)S(=O)(=O)C1CCC(C[NH])C1 + [CH2]CO,3.653
C-H,CC(C)N(c1ccccc1)S(=O)(=O)C1CCC([CH]NCCO)C1 + [H],4.003
C-H,CC(C)N(c1ccccc1)S(=O)(=O)C1CCC(CN[CH]CO)C1 + [H],4.026
N-H,CC(C)N(c1ccccc1)S(=O)(=O)C1CCC(C[N]CCO)C1 + [H],4.057
C-H,CC(C)N(c1ccccc1)S(=O)(=O)[C]1CCC(CNCCO)C1 + [H],4.126
C-H,CC(C)N(c1ccccc1)S(=O)(=O)C1CCC(CNC[CH]O)C1 + [H],4.153
C-N,CC(C)[N]S(=O)(=O)C1CCC(CNCCO)C1 + [c]1ccccc1,4.156
C-O,[CH2]CNCC1CCC(S(=O)(=O)N(c2ccccc2)C(C)C)C1 + [OH],4.169
C-H,CC(C)N(c1ccccc1)S(=O)(=O)C1CC[C](CNCCO)C1 + [H],4.176
C-H,C[C](C)N(c1ccccc1)S(=O)(=O)C1CCC(CNCCO)C1 + [H],4.215
C-H,CC(C)N(c1ccccc1)S(=O)(=O)C1[CH]C(CNCCO)CC1 + [H],4.219
C-H,CC(C)N(c1ccccc1)S(=O)(=O)C1[CH]CC(CNCCO)C1 + [H],4.235
C-H,CC(C)N(c1ccccc1)S(=O)(=O)C1C[CH]C(CNCCO)C1 + [H],4.244
C-H,[CH2]C(C)N(c1ccccc1)S(=O)(=O)C1CCC(CNCCO)C1 + [H],4.445
O-H,CC(C)N(c1ccccc1)S(=O)(=O)C1CCC(CNCC[O])C1 + [H],4.609
C-H,CC(C)N(c1c[c]ccc1)S(=O)(=O)C1CCC(CNCCO)C1 + [H],4.821
C-H,CC(C)N(c1cc[c]cc1)S(=O)(=O)C1CCC(CNCCO)C1 + [H],4.902
C-H,CC(C)N(c1[c]cccc1)S(=O)(=O)C1CCC(CNCCO)C1 + [H],4.934

C(#CCC1CC1)CCc1ccccc1

bond,radicals formed,enthalpy of homolysis (eV)
C-C,[CH2]C#CCC1CC1 + [CH2]c1ccccc1,2.913
C-H,C(#CCCc1ccccc1)[CH]C1CC1 + [H],3.726
C-C,[CH2]C#CCCc1ccccc1 + [CH]1CC1,3.822
C-H,C(#CCC1CC1)[CH]Cc1ccccc1 + [H],3.831
C-H,C(#CCC1CC1)C[CH]c1ccccc1 + [H],3.917
C-C,[CH2]CC#CCC1CC1 + [c]1ccccc1,4.539
C-H,C(#CC[C]1CC1)CCc1ccccc1 + [H],4.633
C-H,C(#CCC1[CH]C1)CCc1ccccc1 + [H],4.717
C-H,C(#CCC1CC1)CCc1c[c]ccc1 + [H],4.880
C-H,C(#CCC1CC1)CCc1[c]cccc1 + [H],4.893
C-H,C(#CCC1CC1)CCc1cc[c]cc1 + [H],4.895
C-C,[C]#CCCc1ccccc1 + [CH2]C1CC1,5.313
C-C,[C]#CCC1CC1 + [CH2]Cc1ccccc1,5.461

CS(=O)(=O)COCC1CC1

bond,radicals formed,enthalpy of homolysis (eV)
C-S,C[S](=O)=O + [CH2]OCC1CC1,2.943
C-S,[CH3] + O=[S](=O)COCC1CC1,3.079
C-O,CS(=O)(=O)C[O] + [CH2]C1CC1,3.755
C-O,[CH2]S(C)(=O)=O + [O]CC1CC1,3.781
C-H,CS(=O)(=O)CO[CH]C1CC1 + [H],4.149
C-H,CS(=O)(=O)[CH]OCC1CC1 + [H],4.190
C-C,[CH2]OCS(C)(=O)=O + [CH]1CC1,4.265
C-H,[CH2]S(=O)(=O)COCC1CC1 + [H],4.541
C-H,CS(=O)(=O)COC[C]1CC1 + [H],4.678
C-H,CS(=O)(=O)COCC1[CH]C1 + [H],4.750

FC(F)(F)Oc1ccn(CCC2CCCC2)c1

bond,radicals formed,enthalpy of homolysis (eV)
C-O,F[C](F)F + [O]c1ccn(CCC2CCCC2)c1,3.281
C-N,FC(F)(F)OC1=C[N]C=C1 + [CH2]CC1CCCC1,3.478
C-C,[CH2]n1ccc(OC(F)(F)F)c1 + [CH2]C1CCCC1,3.661
C-C,[CH2]Cn1ccc(OC(F)(F)F)c1 + [CH]1CCCC1,3.802
C-H,FC(F)(F)Oc1ccn(CC[C]2CCCC2)c1 + [H],4.057
C-H,FC(F)(F)Oc1ccn([CH]CC2CCCC2)c1 + [H],4.065
C-H,FC(F)(F)Oc1ccn(CCC2C[CH]CC2)c1 + [H],4.171
C-H,FC(F)(F)Oc1ccn(CCC2[CH]CCC2)c1 + [H],4.193
C-H,FC(F)(F)Oc1ccn(C[CH]C2CCCC2)c1 + [H],4.312
C-O,[O]C(F)(F)F + [c]1ccn(CCC2CCCC2)c1,4.982
C-H,FC(F)(F)Oc1c[c]n(CCC2CCCC2)c1 + [H],5.198
C-H,FC(F)(F)Oc1[c]cn(CCC2CCCC2)c1 + [H],5.253
C-H,FC(F)(F)Oc1[c]n(CCC2CCCC2)cc1 + [H],5.271
C-F,[F] + F[C](F)Oc1ccn(CCC2CCCC2)c1,5.558